Calculated positions (Å), displacements from the relaxed shape (Å), forces (eV/Å, ±0.009) and work on the way back, half of force times distance (eV), a distorted molecule. Atoms in the order of the SMILES, hydrogens last

NCC/N=C\CC(=O)O

atom x y z dx dy dz Fx Fy Fz work
N1 -1.432 -1.089 0.094 -0.024 -0.001 0.028 0.845 0.919 -1.576 0.033
C2 -1.980 0.272 -0.107 0.026 0.028 0.012 -1.922 -1.874 -0.995 0.057
C3 -1.018 1.310 0.291 0.013 -0.027 0.005 -0.307 2.581 -0.714 0.039
N4 -0.022 1.536 -0.717 0.018 0.008 0.039 -1.655 0.666 -1.383 0.039
C5 1.108 1.025 -0.700 -0.016 -0.004 -0.036 0.244 -1.060 3.160 0.057
C6 1.709 0.209 0.439 -0.027 0.022 0.010 0.550 -0.402 -0.131 0.013
C7 2.149 -1.120 -0.154 -0.017 0.034 -0.005 1.765 -1.420 -0.061 0.039
O8 3.329 -1.465 -0.287 0.013 0.006 -0.007 -2.460 0.913 0.229 0.014
O9 1.148 -1.940 -0.529 -0.018 0.014 -0.003 1.297 -0.031 -0.111 0.012
H10 -1.456 -1.335 1.034 0.011 0.019 -0.007 -0.091 -0.417 1.965 0.011
H11 -1.906 -1.817 -0.401 0.038 -0.036 0.042 -0.481 -0.063 -0.398 0.016
H12 -2.942 0.342 0.439 -0.009 -0.013 -0.009 0.533 0.359 -0.100 0.004
H13 -2.256 0.359 -1.189 -0.015 -0.009 -0.014 0.447 0.113 0.853 0.010
H14 -0.598 1.156 1.235 0.012 0.048 -0.036 0.559 -0.633 1.689 0.042
H15 -1.552 2.288 0.379 0.029 0.014 0.002 0.150 -0.746 -0.076 0.003
H16 1.764 1.197 -1.472 -0.025 -0.017 0.033 1.389 0.481 -1.942 0.053
H17 1.030 0.033 1.289 -0.017 0.011 0.036 0.245 0.130 -0.515 0.011
H18 2.636 0.674 0.799 0.001 0.002 -0.004 -0.358 0.042 -0.090 0.000
H19 0.280 -1.548 -0.358 -0.006 -0.011 -0.002 -0.751 0.442 0.199 0.000

Sum of the work: 0.453 eV. Energy above the relaxed shape: 0.454 eV